**Reaction thermochemistry (computed, isolated molecules, 298.15 K, ±0.03 eV)**

reaction: type, ΔH (eV), Gibbs energy of reaction (eV)
- CC(=O)NC(O)C=CC(=O)c1ccc(Cl)cc1 + hydrogen bromide (Br) → CC(=O)NC(O)CC(Br)C(=O)c1ccc(Cl)cc1: addition of hydrogen bromide to the C=C bond, -0.647, -0.125
- CC(=O)NC(O)C=CC(=O)c1ccc(Cl)cc1 + chlorine (ClCl) → CC(=O)NC(O)C=CC(=O)c1ccc(Cl)c(Cl)c1 + hydrogen chloride (Cl): chlorination of the aromatic ring, -1.066, -1.019
- CC(=O)NC(O)C=CC(=O)c1ccc(Cl)cc1 + hydroxylamine (NO) → CC(=O)NC(O)C=CC(=NO)c1ccc(Cl)cc1 + water (O): oxime formation, -0.453, -0.377
- CC(=O)NC(O)C=CC(=O)c1ccc(Cl)cc1 + bromine (BrBr) → CC(=O)NC(O)C(Br)C(Br)C(=O)c1ccc(Cl)cc1: addition of bromine to the C=C bond, -1.047, -0.502
- CC(CN)OC(=O)CC1CO1 + methane (C) → CC(=O)OC(C)CN + methyloxirane (CC1CO1): exchange of groups with methane, 0.067, -0.090
- CC(CN)OC(=O)CC1CO1 + water (O) → CC(CN)OC(=O)CC(O)CO: opening of the epoxide with water, -1.055, -0.609
- CC(CN)OC(=O)CC1CO1 + water (O) → CC(O)CN + carboxymethyloxirane (O=C(O)CC1CO1): hydrolysis of the C(=O)-O bond, 0.112, 0.008
- CC(CN)OC(=O)CC1CO1 + chlorine (ClCl) → CC(CN)OC(=O)CC1OC1Cl + hydrogen chloride (Cl): chlorination of a saturated carbon, -1.313, -1.321
- O=C1CC(Br)CN1 + ammonia (N) → NC1CNC(=O)C1 + hydrogen bromide (Br): exchange of bromine for amino, 0.137, 0.165
- O=C1CC(Br)CN1 + chlorine (ClCl) → O=C1CC(Br)C(Cl)N1 + hydrogen chloride (Cl): chlorination of a saturated carbon, -1.407, -1.380
- O=C1CC(Br)CN1 → O=C1C=CCN1 + hydrogen bromide (Br): loss of hydrogen bromide, 0.558, 0.082
- O=C1CC(Br)CN1 + hydrogen chloride (Cl) → O=C1CC(Cl)CN1 + hydrogen bromide (Br): exchange of bromine for chlorine, 0.077, 0.076
- O=C(CCF)ON=COc1ccccc1 + chlorine (ClCl) → O=C(CCF)ON=COc1ccc(Cl)cc1 + hydrogen chloride (Cl): chlorination of the aromatic ring, -1.209, -1.181
- O=C(CCF)ON=COc1ccccc1 + nitric acid (O[N+](=O)[O-]) → O=C(CCF)ON=COc1ccccc1[N+](=O)[O-] + water (O): nitration of the aromatic ring with nitric acid, -1.071, -0.971
- O=C(CCF)ON=COc1ccccc1 + chlorine (ClCl) → O=C(CC(F)Cl)ON=COc1ccccc1 + hydrogen chloride (Cl): chlorination of a saturated carbon, -1.298, -1.233
- O=C(CCF)ON=COc1ccccc1 + methane (C) → CCCF + O=CON=COc1ccccc1: exchange of groups with methane, 0.335, 0.235